**Bond dissociation enthalpies (computed, gas phase, 298.15 K, some bonds left out, machine-learned potential, ±0.6 kcal/mol)**

**CS(=O)(=O)C1CCCS1**

bond	radicals formed	bond dissociation enthalpy (kcal/mol)
C-H	[CH2]S(=O)(=O)C1CCCS1 + hydrogen atom, [H]	104.8
C-H	CS(=O)(=O)C1C[CH]CS1 + hydrogen atom, [H]	98.1
C-H	CS(=O)(=O)C1[CH]CCS1 + hydrogen atom, [H]	97.0
C-H	CS(=O)(=O)C1CC[CH]S1 + hydrogen atom, [H]	94.5
C-H	CS(=O)(=O)[C]1CCCS1 + hydrogen atom, [H]	90.4
C-S	methyl radical, [CH3] + O=[S](=O)C1CCCS1	71.8
C-S	C[S](=O)=O + [CH]1CCCS1	64.2

**CS(=O)(=O)C1CCCc2ncnc(C(=O)NC3CC3)c21**

bond	radicals formed	bond dissociation enthalpy (kcal/mol)
C-N	CS(=O)(=O)C1CCCc2ncnc(C([NH])=O)c21 + [CH]1CC1	110.5
C-H	CS(=O)(=O)C1CCCc2ncnc(C(=O)NC3[CH]C3)c21 + hydrogen atom, [H]	109.5
C-H	CS(=O)(=O)C1CCCc2n[c]nc(C(=O)NC3CC3)c21 + hydrogen atom, [H]	109.0
N-H	CS(=O)(=O)C1CCCc2ncnc(C(=O)[N]C3CC3)c21 + hydrogen atom, [H]	107.0
C-H	[CH2]S(=O)(=O)C1CCCc2ncnc(C(=O)NC3CC3)c21 + hydrogen atom, [H]	104.6
C-H	CS(=O)(=O)C1CCCc2ncnc(C(=O)N[C]3CC3)c21 + hydrogen atom, [H]	102.1
C-N	CS(=O)(=O)C1CCCc2ncnc([C]=O)c21 + [NH]C1CC1	100.3
C-H	CS(=O)(=O)C1C[CH]Cc2ncnc(C(=O)NC3CC3)c21 + hydrogen atom, [H]	99.4
C-C	CS(=O)(=O)C1CCCc2ncn[c]c21 + O=[C]NC1CC1	99.3
C-H	CS(=O)(=O)C1[CH]CCc2ncnc(C(=O)NC3CC3)c21 + hydrogen atom, [H]	97.3
C-H	CS(=O)(=O)[C]1CCCc2ncnc(C(=O)NC3CC3)c21 + hydrogen atom, [H]	91.9
C-H	CS(=O)(=O)C1CC[CH]c2ncnc(C(=O)NC3CC3)c21 + hydrogen atom, [H]	87.1
C-S	methyl radical, [CH3] + O=C(NC1CC1)c1ncnc2c1C([S](=O)=O)CCC2	71.7
C-S	C[S](=O)=O + O=C(NC1CC1)c1ncnc2c1[CH]CCC2	59.6

**CS(=O)(=O)C1CCCc2scc(C(F)F)c21**

bond	radicals formed	bond dissociation enthalpy (kcal/mol)
C-H	CS(=O)(=O)C1CCCc2s[c]c(C(F)F)c21 + hydrogen atom, [H]	119.0
C-C	CS(=O)(=O)C1CCCc2sc[c]c21 + F[CH]F	108.9
C-F	CS(=O)(=O)C1CCCc2scc([CH]F)c21 + fluorine atom, [F]	108.6
C-H	[CH2]S(=O)(=O)C1CCCc2scc(C(F)F)c21 + hydrogen atom, [H]	103.8
C-H	CS(=O)(=O)C1CCCc2scc([C](F)F)c21 + hydrogen atom, [H]	97.7
C-H	CS(=O)(=O)C1[CH]CCc2scc(C(F)F)c21 + hydrogen atom, [H]	97.6
C-H	CS(=O)(=O)C1C[CH]Cc2scc(C(F)F)c21 + hydrogen atom, [H]	97.2
C-H	CS(=O)(=O)[C]1CCCc2scc(C(F)F)c21 + hydrogen atom, [H]	90.3
C-H	CS(=O)(=O)C1CC[CH]c2scc(C(F)F)c21 + hydrogen atom, [H]	83.5
C-S	methyl radical, [CH3] + O=[S](=O)C1CCCc2scc(C(F)F)c21	69.6
C-S	C[S](=O)=O + FC(F)c1csc2c1[CH]CCC2	59.9

**CS(=O)(=O)C1CCNC1CCO**

bond	radicals formed	bond dissociation enthalpy (kcal/mol)
O-H	CS(=O)(=O)C1CCNC1CC[O] + hydrogen atom, [H]	106.8
C-H	[CH2]S(=O)(=O)C1CCNC1CCO + hydrogen atom, [H]	104.4
C-H	CS(=O)(=O)C1CCNC1[CH]CO + hydrogen atom, [H]	100.2
C-H	CS(=O)(=O)[C]1CCNC1CCO + hydrogen atom, [H]	97.9
C-O	[CH2]CC1NCCC1S(C)(=O)=O + hydroxyl radical, [OH]	97.6
C-H	CS(=O)(=O)C1[CH]CNC1CCO + hydrogen atom, [H]	97.5
C-H	CS(=O)(=O)C1CCNC1C[CH]O + hydrogen atom, [H]	94.1
N-H	CS(=O)(=O)C1CC[N]C1CCO + hydrogen atom, [H]	93.4
C-H	CS(=O)(=O)C1C[CH]NC1CCO + hydrogen atom, [H]	93.2
C-C	[CH2]C1NCCC1S(C)(=O)=O + [CH2]O	90.6
C-H	CS(=O)(=O)C1CCN[C]1CCO + hydrogen atom, [H]	89.0
C-C	CS(=O)(=O)C1[CH]NCC1 + [CH2]CO	82.9
C-S	methyl radical, [CH3] + O=[S](=O)C1CCNC1CCO	71.8
C-S	C[S](=O)=O + OCCC1[CH]CCN1	71.2

**CS(=O)(=O)C1CCNCC(CCC2CCc3sncc3N2)C1**

bond	radicals formed	bond dissociation enthalpy (kcal/mol)
C-H	CS(=O)(=O)C1CCNCC(CCC2CCc3sn[c]c3N2)C1 + hydrogen atom, [H]	110.1
C-H	[CH2]S(=O)(=O)C1CCNCC(CCC2CCc3sncc3N2)C1 + hydrogen atom, [H]	104.1
C-H	CS(=O)(=O)C1CCNCC(CCC2[CH]Cc3sncc3N2)C1 + hydrogen atom, [H]	100.1
C-H	CS(=O)(=O)C1CCNCC(C[CH]C2CCc3sncc3N2)C1 + hydrogen atom, [H]	98.7
C-H	CS(=O)(=O)C1[CH]CNCC(CCC2CCc3sncc3N2)C1 + hydrogen atom, [H]	96.2
C-H	CS(=O)(=O)C1[CH]C(CCC2CCc3sncc3N2)CNCC1 + hydrogen atom, [H]	95.5
N-H	CS(=O)(=O)C1CC[N]CC(CCC2CCc3sncc3N2)C1 + hydrogen atom, [H]	95.2
C-H	CS(=O)(=O)[C]1CCNCC(CCC2CCc3sncc3N2)C1 + hydrogen atom, [H]	94.2
C-H	CS(=O)(=O)C1CCNCC([CH]CC2CCc3sncc3N2)C1 + hydrogen atom, [H]	93.8
C-H	CS(=O)(=O)C1CCN[CH]C(CCC2CCc3sncc3N2)C1 + hydrogen atom, [H]	92.4
C-H	CS(=O)(=O)C1CCNC[C](CCC2CCc3sncc3N2)C1 + hydrogen atom, [H]	91.6
C-H	CS(=O)(=O)C1C[CH]NCC(CCC2CCc3sncc3N2)C1 + hydrogen atom, [H]	91.1
C-C	[CH2]C1CNCCC(S(C)(=O)=O)C1 + [CH2]C1CCc2sncc2N1	90.2
C-H	CS(=O)(=O)C1CCNCC(CC[C]2CCc3sncc3N2)C1 + hydrogen atom, [H]	87.6
C-C	CS(=O)(=O)C1C[CH]CNCC1 + [CH2]CC1CCc2sncc2N1	87.5
N-H	CS(=O)(=O)C1CCNCC(CCC2CCc3sncc3[N]2)C1 + hydrogen atom, [H]	85.8
C-H	CS(=O)(=O)C1CCNCC(CCC2C[CH]c3sncc3N2)C1 + hydrogen atom, [H]	83.4
C-C	[CH2]CC1CNCCC(S(C)(=O)=O)C1 + [CH]1CCc2sncc2N1	82.0
C-S	C[S](=O)=O + [CH]1CCNCC(CCC2CCc3sncc3N2)C1	72.1
C-S	methyl radical, [CH3] + O=[S](=O)C1CCNCC(CCC2CCc3sncc3N2)C1	71.1

**CS(=O)(=O)C1CCNN1**

bond	radicals formed	bond dissociation enthalpy (kcal/mol)
C-H	[CH2]S(=O)(=O)C1CCNN1 + hydrogen atom, [H]	104.6
C-H	CS(=O)(=O)C1[CH]CNN1 + hydrogen atom, [H]	98.3
C-H	CS(=O)(=O)C1C[CH]NN1 + hydrogen atom, [H]	95.3
C-H	CS(=O)(=O)[C]1CCNN1 + hydrogen atom, [H]	92.5
N-H	CS(=O)(=O)C1CC[N]N1 + hydrogen atom, [H]	80.2
N-H	CS(=O)(=O)C1CCN[N]1 + hydrogen atom, [H]	77.6
C-S	methyl radical, [CH3] + O=[S](=O)C1CCNN1	72.2
C-S	C[S](=O)=O + [CH]1CCNN1	69.0

**CS(=O)(=O)C1CCNO1**

bond	radicals formed	bond dissociation enthalpy (kcal/mol)
C-H	[CH2]S(=O)(=O)C1CCNO1 + hydrogen atom, [H]	104.8
C-H	CS(=O)(=O)C1[CH]CNO1 + hydrogen atom, [H]	99.3
C-H	CS(=O)(=O)[C]1CCNO1 + hydrogen atom, [H]	98.1
C-H	CS(=O)(=O)C1C[CH]NO1 + hydrogen atom, [H]	97.3
N-H	CS(=O)(=O)C1CC[N]O1 + hydrogen atom, [H]	83.2
C-S	methyl radical, [CH3] + O=[S](=O)C1CCNO1	71.5
C-S	C[S](=O)=O + [CH]1CCNO1	71.0

**CS(=O)(=O)C1CCOCC1SCc1cncc2nc(S)ccc12**

bond	radicals formed	bond dissociation enthalpy (kcal/mol)
C-H	CS(=O)(=O)C1CCOCC1SCc1cncc2nc(S)[c]cc12 + hydrogen atom, [H]	111.8
C-H	CS(=O)(=O)C1CCOCC1SCc1cncc2nc(S)c[c]c12 + hydrogen atom, [H]	111.4
C-H	CS(=O)(=O)C1CCOCC1SCc1[c]ncc2nc(S)ccc12 + hydrogen atom, [H]	108.8
C-H	CS(=O)(=O)C1CCOCC1SCc1cn[c]c2nc(S)ccc12 + hydrogen atom, [H]	108.0
C-H	[CH2]S(=O)(=O)C1CCOCC1SCc1cncc2nc(S)ccc12 + hydrogen atom, [H]	104.4
C-C	[CH2]SC1COCCC1S(C)(=O)=O + Sc1ccc2[c]cncc2n1	97.8
C-H	CS(=O)(=O)C1C[CH]OCC1SCc1cncc2nc(S)ccc12 + hydrogen atom, [H]	97.4
C-H	CS(=O)(=O)C1CCO[CH]C1SCc1cncc2nc(S)ccc12 + hydrogen atom, [H]	96.1
C-H	CS(=O)(=O)[C]1CCOCC1SCc1cncc2nc(S)ccc12 + hydrogen atom, [H]	94.0
C-H	CS(=O)(=O)C1CCOC[C]1SCc1cncc2nc(S)ccc12 + hydrogen atom, [H]	90.5
C-H	CS(=O)(=O)C1CCOCC1S[CH]c1cncc2nc(S)ccc12 + hydrogen atom, [H]	87.1
S-H	CS(=O)(=O)C1CCOCC1SCc1cncc2nc([S])ccc12 + hydrogen atom, [H]	85.7
C-S	CS(=O)(=O)C1CCOCC1SCc1cncc2n[c]ccc12 + sulfanyl radical, [SH]	85.5
C-S	methyl radical, [CH3] + O=[S](=O)C1CCOCC1SCc1cncc2nc(S)ccc12	71.3
C-S	C[S](=O)=O + Sc1ccc2c(CSC3[CH]CCOC3)cncc2n1	69.5
C-S	CS(=O)(=O)C1CCOCC1[S] + [CH2]c1cncc2nc(S)ccc12	62.9